# Conformers, calculated (gas phase, atoms numbered as in the SMILES, hydrogens last, machine-learned potential, ±0.4 kJ/mol)

## c1cnc2c(n1)CCCC[C@@H]2O[C@H]1C[C@H]2CCC[C@H]2C1

conformer: shape, ΔE (kJ/mol)
- 1: C10-C11-O12-C13 164°; C11-O12-C13-C14 162°, 0.00
- 2: C10-C11-O12-C13 146°; C11-O12-C13-C14 167°, 0.64
- 3: C10-C11-O12-C13 171°; C11-O12-C13-C14 94°, 0.97
- 4: C10-C11-O12-C13 171°; C11-O12-C13-C14 -180°, 1.09
- 5: C10-C11-O12-C13 164°; C11-O12-C13-C14 163°, 5.06

## CC(=O)N(C)c1c(OC(=O)Oc2ncno2)cccc1P(C)C

- 1: C1-C2-N4-C5 2°; C2-N4-C6-C7 73°; C6-C7-O8-C9 68°; C7-O8-C9-O10 11°; O8-C9-O11-C12 162°, 0.00
- 2: C1-C2-N4-C5 -3°; C2-N4-C6-C7 -74°; C6-C7-O8-C9 -68°; C7-O8-C9-O10 -11°; O8-C9-O11-C12 -174°, 2.07
- 3: C1-C2-N4-C5 -175°; C2-N4-C6-C7 -104°; C6-C7-O8-C9 79°; C7-O8-C9-O10 4°; O8-C9-O11-C12 -177°, 3.92
- 4: C1-C2-N4-C5 -14°; C2-N4-C6-C7 63°; C6-C7-O8-C9 -117°; C7-O8-C9-O10 -13°; O8-C9-O11-C12 175°, 4.27
- 5: C1-C2-N4-C5 171°; C2-N4-C6-C7 89°; C6-C7-O8-C9 102°; C7-O8-C9-O10 0°; O8-C9-O11-C12 179°, 4.76

## CO/C=C/c1ccc(N)cc1

- 1: C1-O2-C3-C4 0°; C3-C4-C5-C6 -157°; C7-C8-N9-H19 27°, 0.00
- 2: C1-O2-C3-C4 -160°; C3-C4-C5-C6 24°; C7-C8-N9-H19 -157°, 8.23

## CP(C)[C@@H]1CC[C@@H]2[C@H](C1)[C@H]1CCS[C@H]1N2C(=O)NC1CSSC1

- 1: C1-P2-C4-C5 -71°; C14-N15-C16-O17 -174°; N15-C16-N18-C19 168°; C16-N18-C19-C20 -73°; P2 on C4 equatorial; N15 on C7 equatorial; C10 on C8 axial, 0.00
- 2: C1-P2-C4-C5 176°; C14-N15-C16-O17 -175°; N15-C16-N18-C19 168°; C16-N18-C19-C20 168°; P2 on C4 equatorial; N15 on C7 equatorial; C10 on C8 axial, 4.72
- 3: C1-P2-C4-C5 44°; C14-N15-C16-O17 -171°; N15-C16-N18-C19 -168°; C16-N18-C19-C20 68°; P2 on C4 equatorial; N15 on C7 equatorial; C10 on C8 axial, 5.29
- 4: C1-P2-C4-C5 -70°; C14-N15-C16-O17 2°; N15-C16-N18-C19 166°; C16-N18-C19-C20 -66°; P2 on C4 equatorial; N15 on C7 equatorial; C10 on C8 axial, 6.00
- 5: C1-P2-C4-C5 76°; C14-N15-C16-O17 -157°; N15-C16-N18-C19 172°; C16-N18-C19-C20 -60°; P2 on C4 equatorial; N15 on C7 equatorial; C10 on C8 axial, 10.69